One bond to hydrogen stretched or pressed, calculated positions (Å) and forces (meV/Å, ±9). Atoms in the order of the SMILES, hydrogens last

| molecule | bond | relaxed length (Å) | length (Å) | force on H, away from its neighbour (meV/Å) | energy above the relaxed shape (meV) |
| --- | --- | --- | --- | --- | --- |
| CC(=O)CC[C@H](CO)c1ccc(C#N)cc1 | C6–H24 | 1.095 | 1.423 | -4277 | 958 |
| C=C(C)/C=N\C(=O)CSC | C1–H11 | 1.082 | 0.952 | 6623 | 376 |

CC(=O)CC[C@H](CO)c1ccc(C#N)cc1

31
positions, forces
C -0.236 0.857 2.852 -5 20 10
C 0.800 -0.041 2.238 20 -21 -11
O 1.941 0.322 2.054 -17 -3 3
C 0.357 -1.449 1.870 45 26 24
C 0.984 -1.961 0.574 -340 -172 34
C 0.146 -1.634 -0.665 -2743 -1811 210
C 0.872 -2.096 -1.926 -422 -213 11
O 0.083 -1.964 -3.092 97 -18 -8
C -0.220 -0.173 -0.767 -367 -198 21
C -1.558 0.218 -0.839 -11 99 -11
C -1.912 1.558 -0.932 -6 3 -3
C -0.914 2.533 -0.957 16 -15 9
C -1.268 3.919 -1.046 -17 93 -12
N -1.553 5.040 -1.119 13 -72 11
C 0.430 2.158 -0.896 -35 -15 -10
C 0.768 0.817 -0.806 83 -61 13
H -0.972 1.108 2.084 1 1 -3
H 0.223 1.766 3.228 0 -10 -5
H -0.768 0.340 3.650 3 -3 2
H -0.732 -1.500 1.829 -11 -18 -24
H 0.669 -2.075 2.711 3 9 -11
H 1.986 -1.535 0.486 1 50 -52
H 1.103 -3.044 0.622 13 24 -8
H -1.069 -2.370 -0.590 3646 2223 -240
H 1.105 -3.156 -1.840 12 14 -1
H 1.817 -1.553 -2.026 1 59 51
H -0.087 -1.030 -3.233 -16 27 -6
H -2.331 -0.537 -0.823 13 -27 7
H -2.950 1.853 -0.985 23 -12 1
H 1.199 2.917 -0.910 11 6 0
H 1.811 0.541 -0.732 -15 11 2

C=C(C)/C=N\C(=O)CSC

21
positions, forces
C 0.177 2.927 -1.601 -228 -5638 -2920
C -0.081 1.806 -0.912 8 -172 -95
C -0.138 0.459 -1.562 -3 -6 52
C -0.313 1.983 0.530 -5 -2 -31
N -0.564 1.132 1.442 7 16 5
C -0.800 -0.233 1.336 19 1 7
O -1.790 -0.704 0.816 -31 -2 -10
C 0.199 -1.086 2.085 0 -19 25
S 1.494 -1.709 0.990 3 -9 -8
C 0.526 -2.893 0.038 3 -16 18
H 0.210 3.774 -1.167 238 5888 3024
H 0.350 2.905 -2.666 -8 -103 -28
H 0.107 0.546 -2.617 -2 7 -5
H -1.129 0.020 -1.455 6 -4 -5
H 0.575 -0.219 -1.092 -9 2 -7
H -0.252 3.018 0.862 -4 22 8
H 0.702 -0.505 2.854 -5 -2 -12
H -0.324 -1.927 2.538 7 12 -5
H 1.193 -3.309 -0.714 -9 6 9
H -0.318 -2.408 -0.447 8 0 -2
H 0.167 -3.693 0.683 4 20 -18